Tautomeric equilibria (computed, isolated molecules, 298.15 K, ±2 kJ/mol):

{"tautomer_a": "C#Cc1cccc(C=CC(C)=O)c1", "tautomer_b": "C#Cc1cccc(C=CC(=C)O)c1", "delta_h_a_to_b_kj_per_mol": 41, "delta_g_a_to_b_kj_per_mol": 43}
{"tautomer_a": "C#Cc1cccc(C=CCC(=O)O)c1", "tautomer_b": "C#Cc1cccc(C=CC=C(O)O)c1", "delta_h_a_to_b_kj_per_mol": 81, "delta_g_a_to_b_kj_per_mol": 80}